## Vibrations (computed, isolated molecules, harmonic)

### CSc1cccc(N[C@@H](C)S(N)(=O)=O)c1, C9H14N2O2S2

Harmonic vibrations (cm^-1): 20, 40, 52, 67, 111, 168, 176, 198, 214, 236, 240, 258, 273, 309, 320, 375, 395, 413, 448, 466, 472, 518, 554, 582, 606, 629, 692, 704, 720, 749, 769, 790, 862, 880, 888, 895, 962, 975, 987, 992, 1011, 1055, 1090, 1105, 1124, 1133, 1174, 1189, 1199, 1267, 1277, 1316, 1333, 1346, 1363, 1405, 1416, 1433, 1478, 1493, 1498, 1505, 1516, 1547, 1592, 1634, 1638, 3046, 3054, 3102, 3136, 3137, 3150, 3157, 3183, 3192, 3193, 3205, 3516, 3539, 3640
Zero-point energy: 144.9 kcal/mol
Entropy at 298.15 K (vibrations below 60 cm^-1 counted as 60): 526.9 J/(mol K)
Rotational constants (GHz): 0.876, 0.278, 0.252

### C=C/C=C/C=C/c1ccc(C#N)cc1, C13H11N

Harmonic vibrations (cm^-1): 22, 52, 68, 79, 133, 144, 193, 219, 246, 268, 334, 346, 406, 450, 476, 509, 548, 554, 576, 654, 657, 734, 745, 827, 846, 860, 868, 899, 923, 949, 964, 975, 988, 998, 1036, 1036, 1130, 1158, 1189, 1197, 1225, 1240, 1253, 1306, 1317, 1326, 1330, 1337, 1361, 1441, 1460, 1545, 1600, 1631, 1651, 1674, 1679, 2278, 3143, 3146, 3146, 3150, 3160, 3161, 3185, 3197, 3210, 3212, 3247
Zero-point energy: 124.2 kcal/mol
Entropy at 298.15 K (vibrations below 60 cm^-1 counted as 60): 478.5 J/(mol K)
Rotational constants (GHz): 3.838, 0.193, 0.184

### C=C/C=C/C=C\c1ccc(C#N)cc1, C13H11N

Harmonic vibrations (cm^-1): 31, 47, 83, 104, 128, 162, 168, 226, 250, 280, 359, 401, 413, 443, 491, 508, 549, 560, 638, 654, 664, 719, 759, 780, 831, 857, 873, 892, 925, 964, 966, 980, 995, 1000, 1038, 1039, 1094, 1129, 1188, 1198, 1215, 1227, 1248, 1288, 1314, 1320, 1330, 1342, 1428, 1437, 1467, 1544, 1596, 1622, 1656, 1670, 1678, 2279, 3142, 3148, 3149, 3159, 3167, 3172, 3187, 3198, 3210, 3212, 3246
Zero-point energy: 124.4 kcal/mol
Entropy at 298.15 K (vibrations below 60 cm^-1 counted as 60): 473.9 J/(mol K)
Rotational constants (GHz): 1.476, 0.271, 0.236

### C=C/C=C\C=C/c1ccc(C#N)cc1, C13H11N

Harmonic vibrations (cm^-1): 31, 40, 83, 108, 123, 148, 161, 228, 252, 331, 346, 404, 408, 416, 511, 544, 558, 579, 652, 663, 690, 726, 771, 784, 827, 836, 858, 875, 928, 930, 976, 981, 995, 1002, 1028, 1038, 1045, 1130, 1172, 1197, 1215, 1227, 1251, 1281, 1316, 1327, 1342, 1387, 1432, 1438, 1490, 1544, 1594, 1611, 1656, 1664, 1677, 2278, 3148, 3154, 3156, 3175, 3181, 3186, 3189, 3198, 3210, 3213, 3246
Zero-point energy: 124.6 kcal/mol
Entropy at 298.15 K (vibrations below 60 cm^-1 counted as 60): 472.4 J/(mol K)
Rotational constants (GHz): 2.233, 0.246, 0.226